**Conformers (computed, gas phase, atoms numbered as in the SMILES, hydrogens last, ±0.1 kcal/mol)**

**CNc1cc(C#COC)cnc1NN**

| conformer | shape | relative energy (kcal/mol) |
| --- | --- | --- |
| 1 | C1-N2-C3-C4 -9°; N11-C12-N13-N14 -9°; C12-N13-N14-H25 94° | 0.00 |
| 2 | C1-N2-C3-C4 104°; N11-C12-N13-N14 17°; C12-N13-N14-H25 -90° | 2.26 |
| 3 | C1-N2-C3-C4 105°; N11-C12-N13-N14 16°; C12-N13-N14-H25 -90° | 2.34 |
| 4 | C1-N2-C3-C4 106°; N11-C12-N13-N14 16°; C12-N13-N14-H25 -91° | 2.62 |
| 5 | C1-N2-C3-C4 -15°; N11-C12-N13-N14 -107°; C12-N13-N14-H25 -79° | 3.34 |

**CNc1cc(C#N)c(Cl)c(NO)c1**

| conformer | shape | relative energy (kcal/mol) |
| --- | --- | --- |
| 1 | C1-N2-C3-C4 -16°; C8-C10-N11-O12 -159°; C10-N11-O12-H20 -125° | 0.00 |
| 2 | C1-N2-C3-C4 165°; C8-C10-N11-O12 -158°; C10-N11-O12-H20 -125° | 0.04 |
| 3 | C1-N2-C3-C4 -16°; C8-C10-N11-O12 -158°; C10-N11-O12-H20 58° | 2.44 |
| 4 | C1-N2-C3-C4 165°; C8-C10-N11-O12 156°; C10-N11-O12-H20 -59° | 2.54 |

**CNc1cc(C(=O)NCC=O)co1**

| conformer | shape | relative energy (kcal/mol) |
| --- | --- | --- |
| 1 | C1-N2-C3-C4 14°; C4-C5-C6-O7 -178°; C5-C6-N8-C9 178°; C6-N8-C9-C10 -177°; N8-C9-C10-O11 0° | 0.00 |
| 2 | C1-N2-C3-C4 -14°; C4-C5-C6-O7 -3°; C5-C6-N8-C9 179°; C6-N8-C9-C10 -180°; N8-C9-C10-O11 0° | 0.51 |
| 3 | C1-N2-C3-C4 -140°; C4-C5-C6-O7 175°; C5-C6-N8-C9 -178°; C6-N8-C9-C10 175°; N8-C9-C10-O11 -1° | 1.52 |
| 4 | C1-N2-C3-C4 -138°; C4-C5-C6-O7 -3°; C5-C6-N8-C9 179°; C6-N8-C9-C10 -180°; N8-C9-C10-O11 0° | 1.96 |

**CNc1cc(C(=O)Nc2ccccc2)sc1N**

| conformer | shape | relative energy (kcal/mol) |
| --- | --- | --- |
| 1 | C1-N2-C3-C4 -31°; C4-C5-C6-O7 -9°; C5-C6-N8-C9 -180°; C6-N8-C9-C10 -4°; S15-C16-N17-H29 -81° | 0.00 |
| 2 | C1-N2-C3-C4 31°; C4-C5-C6-O7 -173°; C5-C6-N8-C9 -179°; C6-N8-C9-C10 -179°; S15-C16-N17-H29 85° | 0.41 |
| 3 | C1-N2-C3-C4 -91°; C4-C5-C6-O7 170°; C5-C6-N8-C9 180°; C6-N8-C9-C10 -10°; S15-C16-N17-H29 -161° | 0.86 |
| 4 | C1-N2-C3-C4 -91°; C4-C5-C6-O7 -3°; C5-C6-N8-C9 178°; C6-N8-C9-C10 -180°; S15-C16-N17-H29 -163° | 0.96 |